Conformers of Clc1ccc(/C=C/C=C\C2CC2)cc1 (computed, isolated molecules, atoms numbered as in the SMILES, hydrogens last, machine-learned potential, ±0.1 kcal/mol)

conformer: shape, energy above the lowest (kcal/mol)
1: C4-C5-C6-C7 -173°; C6-C7-C8-C9 -179°; C8-C9-C10-C11 -151°, 0.00
2: C4-C5-C6-C7 0°; C6-C7-C8-C9 -179°; C8-C9-C10-C11 -37°, 1.10
3: C4-C5-C6-C7 -171°; C6-C7-C8-C9 -39°; C8-C9-C10-C11 -156°, 1.50
4: C4-C5-C6-C7 11°; C6-C7-C8-C9 28°; C8-C9-C10-C11 53°, 2.97
5: C4-C5-C6-C7 -171°; C6-C7-C8-C9 -22°; C8-C9-C10-C11 -59°, 3.15